Conformers (calculated, gas phase, atoms numbered as in the SMILES, hydrogens last, ±0.004 eV)

**COC(=O)CC(=O)C(=O)CS**

| conformer | shape | relative energy (eV) |
| --- | --- | --- |
| 1 | C1-O2-C3-O4 0°; O2-C3-C5-C6 -170°; C3-C5-C6-O7 -129°; C5-C6-C8-O9 22°; C6-C8-C10-S11 70° | 0.000 |
| 2 | C1-O2-C3-O4 0°; O2-C3-C5-C6 -172°; C3-C5-C6-O7 -121°; C5-C6-C8-O9 25°; C6-C8-C10-S11 -165° | 0.003 |
| 3 | C1-O2-C3-O4 -2°; O2-C3-C5-C6 -24°; C3-C5-C6-O7 116°; C5-C6-C8-O9 2°; C6-C8-C10-S11 75° | 0.019 |
| 4 | C1-O2-C3-O4 3°; O2-C3-C5-C6 84°; C3-C5-C6-O7 0°; C5-C6-C8-O9 12°; C6-C8-C10-S11 72° | 0.031 |
| 5 | C1-O2-C3-O4 -3°; O2-C3-C5-C6 -83°; C3-C5-C6-O7 -1°; C5-C6-C8-O9 10°; C6-C8-C10-S11 72° | 0.032 |

**C1CS[C@H]2CCSC[C@H]2SC1**

| conformer | shape | relative energy (eV) |
| --- | --- | --- |
| 1 | S3 on C4 axial; S10 on C9 equatorial | 0.000 |
| 2 | S3 on C4 axial; S10 on C9 equatorial | 0.085 |
| 3 | differs in other angles | 0.152 |
| 4 | differs in other angles | 0.189 |

**CC#C[C@H]1C=C[C@@H](S(C)(=O)=O)C=C1**

| conformer | shape | relative energy (eV) |
| --- | --- | --- |
| 1 | C6-C7-S8-C9 63° | 0.000 |
| 2 | C6-C7-S8-C9 -176° | 0.178 |

**C=CN(C#N)N/C(=N\OC(=O)O)c1nn[nH]n1**

| conformer | shape | relative energy (eV) |
| --- | --- | --- |
| 1 | C1-C2-N3-C4 -172°; C2-N3-N6-C7 74°; N3-N6-C7-N8 -149°; C7-N8-O9-C10 177°; N8-O9-C10-O11 -180°; hydrogen bond O12-H···N8 1.86 Å | 0.000 |
| 2 | C1-C2-N3-C4 174°; C2-N3-N6-C7 115°; N3-N6-C7-N8 159°; C7-N8-O9-C10 -177°; N8-O9-C10-O11 -180°; hydrogen bond O12-H···N8 1.86 Å | 0.058 |
| 3 | C1-C2-N3-C4 168°; C2-N3-N6-C7 111°; N3-N6-C7-N8 -35°; C7-N8-O9-C10 179°; N8-O9-C10-O11 179°; hydrogen bond N6-H···N14 2.22 Å; hydrogen bond O12-H···N8 1.86 Å | 0.078 |
| 4 | C1-C2-N3-C4 -174°; C2-N3-N6-C7 -60°; N3-N6-C7-N8 -28°; C7-N8-O9-C10 178°; N8-O9-C10-O11 -178°; hydrogen bond O12-H···N8 1.85 Å | 0.082 |
| 5 | C1-C2-N3-C4 -172°; C2-N3-N6-C7 73°; N3-N6-C7-N8 -149°; C7-N8-O9-C10 -179°; N8-O9-C10-O11 1° | 0.125 |

**C#C[C@@H]1[C@H](C(C)=O)[C@@H]2NCC[C@H](O)[C@]12Cl**

| conformer | shape | relative energy (eV) |
| --- | --- | --- |
| 1 | C3-C4-C5-C6 47°; C11-C12-O13-H29 -56° | 0.000 |
| 2 | C3-C4-C5-C6 49°; C11-C12-O13-H29 173°; C4 on C8 axial; O13 on C12 equatorial; Cl15 on C14 equatorial; C3 on C14 axial | 0.014 |
| 3 | C3-C4-C5-C6 177°; C11-C12-O13-H29 -179°; hydrogen bond N9-H···O13 2.21 Å | 0.073 |
| 4 | C3-C4-C5-C6 49°; C11-C12-O13-H29 55° | 0.099 |

**CP(C)N(Cc1coc2nccc([N+](=O)[O-])c12)c1cccnn1**

| conformer | shape | relative energy (eV) |
| --- | --- | --- |
| 1 | C1-P2-N4-C5 53°; P2-N4-C5-C6 110°; N4-C5-C6-C7 -2°; C12-C13-N14-O15 -159°; P2-N4-C18-C19 -10° | 0.000 |
| 2 | C1-P2-N4-C5 49°; P2-N4-C5-C6 -110°; N4-C5-C6-C7 4°; C12-C13-N14-O15 156°; P2-N4-C18-C19 9° | 0.000 |
| 3 | C1-P2-N4-C5 48°; P2-N4-C5-C6 126°; N4-C5-C6-C7 -69°; C12-C13-N14-O15 34°; P2-N4-C18-C19 -17° | 0.023 |